# Calculated geometry (gas phase, Å, at the energy minimum)

34
C11H13N5O4S
H 0.3410 2.5367 -1.5261
H 0.5464 -2.6841 -2.6198
C 0.3646 -1.5986 -0.0663
N -1.2589 1.5194 -2.3164
C -0.8552 1.3902 -3.5918
C 0.9292 -1.3569 1.1967
C 0.9929 -0.0752 1.7035
C 0.6100 0.2220 4.4804
H -0.5315 -0.6745 -1.7858
C -0.0118 0.7905 -0.3262
O 1.0287 3.2280 0.7550
O 0.0087 2.5627 2.5489
H -0.0044 1.0942 4.2902
H -1.1358 2.6145 -0.5794
N -1.8113 0.8603 -4.3298
O 2.5873 1.3467 3.1890
N -2.5207 1.0506 -2.1882
C -0.5034 1.9524 -1.1676
N 0.5354 2.3637 1.4641
H 1.1450 0.3149 5.4236
H 1.3487 -2.1660 1.7789
H 0.1203 1.6979 -3.9279
H 0.0329 -0.6981 4.4615
C -0.1137 -3.1697 -1.8960
O 2.5636 -1.1209 3.4691
C -0.0930 -0.5092 -0.8138
C -2.8065 0.6743 -3.4229
H -0.0667 -4.2437 -2.0464
H -3.7661 0.2596 -3.6763
H -1.1361 -2.8466 -2.0899
N 0.2592 -2.8800 -0.5299
S 1.8676 0.1128 3.2506
H 0.8151 -3.5663 -0.0540
C 0.5188 0.9984 0.9429
SMILES: CNc1cc(Cn2cncn2)c([N+](=O)[O-])c(S(C)(=O)=O)c1

25
C8H8FN5O2S
S 1.9816 -0.3107 1.3017
H 3.3821 -0.5117 -0.3753
C -1.7804 0.4281 -0.1668
H -1.2403 -1.5660 -3.7495
C 0.5551 -0.1648 0.2577
H -2.7945 1.0048 2.4194
N 1.7850 -1.9733 -2.6028
N 1.7291 -1.3871 -1.4531
H 0.0822 1.1107 2.4498
H -2.2496 2.5386 1.7119
N 0.7159 -2.0527 -3.4293
N -0.7569 1.0567 1.8911
C -0.6340 0.4526 0.6963
C 0.5741 -0.7968 -1.0057
H -1.7683 2.0934 3.3496
C -0.5568 -0.8250 -1.8351
C -1.7268 -0.1913 -1.3692
C -1.9613 1.7053 2.3549
C -0.4145 -1.4891 -3.0551
N 3.2896 0.0922 0.4356
H 3.3246 1.0778 0.2195
F -2.8044 -0.2114 -2.1560
O 2.1083 -1.6793 1.6582
O 1.8623 0.7005 2.3150
H -2.7019 0.8984 0.1371
SMILES: CNc1cc(F)c2cnnnc2c1S(N)(=O)=O